Conformers, calculated (isolated molecules, atoms numbered as in the SMILES, hydrogens last, from a machine-learned potential, ±0.004 eV)

CN(C)[C@]1(CO[C@@H]2N[C@H]2P(C)C)CC[C@@H](CO)C1:

conformer	shape	ΔE (eV)
1	C1-N2-C4-C5 51°; N2-C4-C5-O6 167°; C4-C5-O6-C7 160°; C5-O6-C7-N8 -73°; N8-C9-P10-C11 -94°; hydrogen bond O17-H···O6 1.87 Å	0.000
2	C1-N2-C4-C5 -174°; N2-C4-C5-O6 69°; C4-C5-O6-C7 -82°; C5-O6-C7-N8 -68°; N8-C9-P10-C11 164°	0.083
3	C1-N2-C4-C5 51°; N2-C4-C5-O6 175°; C4-C5-O6-C7 175°; C5-O6-C7-N8 -76°; N8-C9-P10-C11 167°	0.133
4	C1-N2-C4-C5 176°; N2-C4-C5-O6 -83°; C4-C5-O6-C7 170°; C5-O6-C7-N8 -78°; N8-C9-P10-C11 167°	0.159
5	C1-N2-C4-C5 172°; N2-C4-C5-O6 -179°; C4-C5-O6-C7 -154°; C5-O6-C7-N8 146°; N8-C9-P10-C11 44°; hydrogen bond N8-H···O17 2.21 Å	0.166

CC(C)(C)C[C@H](CO)O[C@@H](N)c1[nH]ncc1OC(F)(F)F:

conformer	shape	ΔE (eV)
1	C1-C2-C5-C6 165°; C2-C5-C6-C7 -172°; C5-C6-C7-O8 172°; C6-C7-O8-H36 69°; C5-C6-O9-C10 -165°; hydrogen bond O8-H···N11 1.85 Å; hydrogen bond N13-H···O8 1.94 Å	0.000
2	C1-C2-C5-C6 179°; C2-C5-C6-C7 -160°; C5-C6-C7-O8 175°; C6-C7-O8-H36 -60°; C5-C6-O9-C10 -175°; hydrogen bond N11-H···O8 2.02 Å	0.203
3	C1-C2-C5-C6 -175°; C2-C5-C6-C7 -157°; C5-C6-C7-O8 -67°; C6-C7-O8-H36 -28°; C5-C6-O9-C10 -140°; hydrogen bond O8-H···O9 2.18 Å	0.229
4	C1-C2-C5-C6 55°; C2-C5-C6-C7 -166°; C5-C6-C7-O8 164°; C6-C7-O8-H36 65°; C5-C6-O9-C10 -163°; hydrogen bond O8-H···N11 1.89 Å	0.289
5	C1-C2-C5-C6 -55°; C2-C5-C6-C7 -152°; C5-C6-C7-O8 -177°; C6-C7-O8-H36 16°; C5-C6-O9-C10 66°; hydrogen bond O8-H···O9 2.20 Å	0.303

CCS/C(=C\c1cnnn1C)CCc1ccccc1C(F)(F)F:

conformer	shape	ΔE (eV)
1	C1-C2-S3-C4 59°; C2-S3-C4-C5 35°; C4-C5-C6-C7 -120°; S3-C4-C12-C13 -58°; C4-C12-C13-C14 -51°	0.000
2	C1-C2-S3-C4 149°; C2-S3-C4-C5 35°; C4-C5-C6-C7 44°; S3-C4-C12-C13 74°; C4-C12-C13-C14 49°	0.008
3	C1-C2-S3-C4 -176°; C2-S3-C4-C5 157°; C4-C5-C6-C7 3°; S3-C4-C12-C13 -71°; C4-C12-C13-C14 179°	0.023
4	C1-C2-S3-C4 51°; C2-S3-C4-C5 44°; C4-C5-C6-C7 35°; S3-C4-C12-C13 77°; C4-C12-C13-C14 179°	0.080
5	C1-C2-S3-C4 -172°; C2-S3-C4-C5 -58°; C4-C5-C6-C7 -22°; S3-C4-C12-C13 -63°; C4-C12-C13-C14 -59°	0.084

O=C[C@]1([N+](=O)[O-])C[C@H](/C(F)=N/O)[C@H](NCc2ncns2)CS1:

conformer	shape	ΔE (eV)
1	O1-C2-C3-N4 134°; C2-C3-N4-O5 -29°; C7-C8-C9-F10 -34°; C9-N11-O12-H27 -179°; C8-C13-N14-C15 159°; C2 on C3 equatorial; N4 on C3 axial; C9 on C8 equatorial; N14 on C13 axial	0.000
2	O1-C2-C3-N4 -26°; C2-C3-N4-O5 -61°; C7-C8-C9-F10 177°; C9-N11-O12-H27 -178°; C8-C13-N14-C15 109°; C2 on C3 equatorial; N4 on C3 axial; C9 on C8 equatorial; N14 on C13 axial	0.051
3	O1-C2-C3-N4 -21°; C2-C3-N4-O5 116°; C7-C8-C9-F10 -177°; C9-N11-O12-H27 -179°; C8-C13-N14-C15 126°; C2 on C3 equatorial; N4 on C3 axial; C9 on C8 equatorial; N14 on C13 axial	0.094
4	O1-C2-C3-N4 126°; C2-C3-N4-O5 55°; C7-C8-C9-F10 -60°; C9-N11-O12-H27 179°; C8-C13-N14-C15 70°	0.161
5	O1-C2-C3-N4 144°; C2-C3-N4-O5 150°; C7-C8-C9-F10 175°; C9-N11-O12-H27 -180°; C8-C13-N14-C15 170°	0.232

O=C[C@]1([N+](=O)[O-])C[C@H](/C(F)=N/O)[C@@H](NCc2ncns2)CS1:

conformer	shape	ΔE (eV)
1	O1-C2-C3-N4 130°; C2-C3-N4-O5 -127°; C7-C8-C9-F10 -66°; C9-N11-O12-H27 180°; C8-C13-N14-C15 -178°; C2 on C3 equatorial; N4 on C3 axial; C9 on C8 equatorial; N14 on C13 equatorial	0.000
2	O1-C2-C3-N4 126°; C2-C3-N4-O5 -20°; C7-C8-C9-F10 153°; C9-N11-O12-H27 -176°; C8-C13-N14-C15 -148°; C2 on C3 equatorial; N4 on C3 axial; C9 on C8 equatorial; N14 on C13 equatorial	0.008
3	O1-C2-C3-N4 -137°; C2-C3-N4-O5 -65°; C7-C8-C9-F10 -66°; C9-N11-O12-H27 179°; C8-C13-N14-C15 39°; C2 on C3 equatorial; N4 on C3 axial; C9 on C8 equatorial; N14 on C13 equatorial	0.078
4	O1-C2-C3-N4 -138°; C2-C3-N4-O5 -60°; C7-C8-C9-F10 -56°; C9-N11-O12-H27 -179°; C8-C13-N14-C15 -91°; C2 on C3 equatorial; N4 on C3 axial; C9 on C8 equatorial; N14 on C13 equatorial	0.100
5	O1-C2-C3-N4 140°; C2-C3-N4-O5 -100°; C7-C8-C9-F10 51°; C9-N11-O12-H27 -178°; C8-C13-N14-C15 -64°; C2 on C3 axial; N4 on C3 equatorial; C9 on C8 axial; N14 on C13 axial	0.126

O=C[C@]1([N+](=O)[O-])C[C@H](/C(F)=N\O)[C@H](NCc2ncns2)CS1:

conformer	shape	ΔE (eV)
1	O1-C2-C3-N4 133°; C2-C3-N4-O5 151°; C7-C8-C9-F10 -18°; C9-N11-O12-H27 -177°; C8-C13-N14-C15 138°; C2 on C3 equatorial; N4 on C3 axial; C9 on C8 equatorial; N14 on C13 axial	0.000
2	O1-C2-C3-N4 131°; C2-C3-N4-O5 153°; C7-C8-C9-F10 -108°; C9-N11-O12-H27 178°; C8-C13-N14-C15 125°; C2 on C3 equatorial; N4 on C3 axial; C9 on C8 equatorial; N14 on C13 axial	0.044
3	O1-C2-C3-N4 126°; C2-C3-N4-O5 -22°; C7-C8-C9-F10 -64°; C9-N11-O12-H27 -179°; C8-C13-N14-C15 66°	0.171
4	O1-C2-C3-N4 146°; C2-C3-N4-O5 -124°; C7-C8-C9-F10 -15°; C9-N11-O12-H27 -177°; C8-C13-N14-C15 177°	0.179
5	O1-C2-C3-N4 127°; C2-C3-N4-O5 51°; C7-C8-C9-F10 -86°; C9-N11-O12-H27 170°; C8-C13-N14-C15 73°	0.209